**Reaction enthalpies from bond strengths (computed, gas phase, 298.15 K, bond dissociation enthalpies in kcal/mol, ±0.5 kcal/mol)**

CC(=O)OCCOC=O + CCl → COCCOC(C)=O + O=CCl: ΔH 17.8 kcal/mol
  broken: O-C in CC(=O)OCCOC=O 101.0, C-Cl in CCl 83.6
  formed: O-C in COCCOC(C)=O 83.9, C-Cl in O=CCl 82.9